Bonds broken and formed, computed (isolated molecules, 298.15 K, bond dissociation enthalpies in kJ/mol, from a machine-learned potential, ±1.9 kJ/mol)

CC(N)(O)CCO + F (hydrogen fluoride) → CC(N)(O)CCF + O (water): ΔH 3 kJ/mol
  broken: C-O in CC(N)(O)CCO 403, F-H in F (hydrogen fluoride) 570
  formed: C-F in CC(N)(O)CCF 474, O-H in O (water) 496